Electron affinities of radicals, computed (gas phase, 298.15 K, machine-learned potential, ±0.02 eV)

radical	anion	electron affinity (eV)
COC(=O)[C](C)CCF	COC(=O)[C-](C)CCF	1.630
[CH2]C(=O)NCCC(C)C(=O)OC	[CH2-]C(=O)NCCC(C)C(=O)OC	1.688
COC(=O)[C](C)CCNC(C)=O	COC(=O)[C-](C)CCNC(C)=O	1.691
COC(=O)C(C)CC[N]C(C)=O	COC(=O)C(C)CC[N-]C(C)=O	2.801